Heats of reaction, calculated (gas phase, 298.15 K, ±3 kJ/mol)

reaction	type	ΔH (kJ/mol)	ΔG (kJ/mol)
CC(=O)Oc1cccc(C(C)C)c1 + chlorine, ClCl → CC(=O)Oc1cc(C(C)C)ccc1Cl + hydrogen chloride, Cl	chlorination of the aromatic ring	-119	-116
CC(=O)Oc1cccc(C(C)C)c1 + nitric acid, O[N+](=O)[O-] → CC(=O)Oc1cc(C(C)C)cc([N+](=O)[O-])c1 + water, O	nitration of the aromatic ring with nitric acid	-127	-120
CC(=O)Oc1cccc(C(C)C)c1 + methane, C → ethane, CC + CCc1cccc(OC(C)=O)c1	exchange of groups with methane	16	11
CC(=O)Oc1cccc(C(C)C)c1 + chlorine, ClCl → CC(=O)Oc1cc(Cl)cc(C(C)C)c1 + hydrogen chloride, Cl	chlorination of the aromatic ring	-122	-120
CC(=O)Oc1cccc(C(C)C)c1 + water, O → acetic acid, CC(=O)O + CC(C)c1cccc(O)c1	hydrolysis of the C(=O)-O bond	-8	-13
CC(=O)Oc1cccc(C(C)C)c1 + chlorine, ClCl → CC(=O)Oc1cccc(C(C)CCl)c1 + hydrogen chloride, Cl	chlorination of a saturated carbon	-120	-118
CC(=O)Oc1cccc(C(C)C)c1 + methane, C → CC(=O)Oc1cccc(C)c1 + propane, CCC	exchange of groups with methane	17	6
CC(=O)Oc1cccc(C(C)C)c1 + nitric acid, O[N+](=O)[O-] → CC(=O)Oc1cccc(C(C)C)c1[N+](=O)[O-] + water, O	nitration of the aromatic ring with nitric acid	-106	-98
Clc1ccc(-c2cnc[nH]2)cc1 + chlorine, ClCl → Clc1ccc(-c2[nH]cnc2Cl)cc1 + hydrogen chloride, Cl	chlorination of the aromatic ring	-117	-114
Clc1ccc(-c2cnc[nH]2)cc1 + chlorine, ClCl → Clc1ccc(-c2cnc[nH]2)c(Cl)c1 + hydrogen chloride, Cl	chlorination of the aromatic ring	-118	-114
Clc1ccc(-c2cnc[nH]2)cc1 + nitric acid, O[N+](=O)[O-] → O=[N+]([O-])c1cc(-c2cnc[nH]2)ccc1Cl + water, O	nitration of the aromatic ring with nitric acid	-97	-91
Clc1ccc(-c2cnc[nH]2)cc1 + nitric acid, O[N+](=O)[O-] → O=[N+]([O-])c1nc[nH]c1-c1ccc(Cl)cc1 + water, O	nitration of the aromatic ring with nitric acid	-110	-102